## Computed geometry (gas phase, Å, at the energy minimum)

30
C13H16O
C -2.2851 -3.3931 1.4285
H -2.6808 -3.1360 2.4107
C 3.2249 1.0607 -2.4485
C 2.5862 2.3014 -3.0130
H -0.5238 2.4021 1.9534
H -3.7279 -0.4366 2.0456
C -2.7498 -0.1374 1.6908
H 1.6350 2.4927 -2.5170
C -0.9494 1.4589 1.6364
H 3.4428 1.9299 -0.4865
C -0.2294 0.6433 0.7611
H -2.7503 1.7138 2.7726
H 1.3630 2.1021 0.5996
H 4.0819 0.2775 -0.6739
O 3.6573 0.1751 -3.1513
C -2.6216 -2.3039 0.4111
C -0.8014 -0.5692 0.3584
C 1.9539 0.4025 -0.4497
H -1.2059 -3.5061 1.5248
H 3.2339 3.1569 -2.8166
H -2.7056 -4.3526 1.1307
C 3.2645 0.9501 -0.9313
H -3.7049 -2.2195 0.3113
H 2.4411 2.1937 -4.0829
H -2.2320 -2.5845 -0.5684
H -0.2709 -1.2117 -0.3332
C -2.2018 1.0708 2.0985
C -2.0512 -0.9716 0.8138
H 1.7224 -0.6077 -0.7673
C 1.0848 1.0981 0.2923

Structure: CCc1cccc(/C=C/CC(C)=O)c1

30
C13H16O
C 1.7532 -1.1566 -0.9543
H -0.5699 -0.4473 0.3350
H -0.0626 0.2749 -3.3200
C 1.0243 -1.0560 -2.0754
H -0.1204 0.7047 -1.6012
C -1.7536 -1.9425 -3.1522
C 2.6069 0.7103 2.1841
H -2.0195 1.6024 0.6562
H 1.2594 1.5848 3.6107
H -1.6647 -1.5782 -4.1761
C -1.4780 -0.8233 -2.1831
C 0.1961 0.6147 2.0225
C 1.5816 -0.4120 0.3031
H 3.7028 -0.2591 0.6160
H -1.0888 1.3278 3.5639
H -2.8645 2.2302 2.0713
C -0.1326 -0.1245 -2.3046
H -2.7488 -2.3408 -2.9837
H -1.0125 -2.7315 -3.0234
C -1.1749 0.9537 2.5428
H 3.4950 1.0229 2.7155
C -1.8830 1.9860 1.6670
C 2.7244 -0.0104 1.0057
O -2.2849 -0.4929 -1.3417
H 2.6048 -1.8278 -0.9810
H -1.2987 2.9042 1.6085
C 0.3275 -0.1069 0.8347
C 1.3475 1.0271 2.6873
H -1.7793 0.0457 2.5853
H 1.3133 -1.6797 -2.9129

Structure: CCc1cccc(/C=C\CC(C)=O)c1